**Calculated geometry (isolated molecules, Å, at the energy minimum)**

23
C9H11NOS
C 0.22 0.35 0.12
S -0.50 -2.08 -4.38
H -1.16 0.85 4.62
H 0.89 0.88 -1.87
C -0.31 1.10 2.80
C 0.39 -1.11 -1.95
H -0.32 -1.63 0.78
N -0.52 1.45 4.13
C -0.46 -0.22 2.38
C 0.38 1.67 0.56
H 1.01 -0.27 -3.81
H 1.64 -1.89 -3.49
H 0.70 2.42 -0.15
H -0.36 -2.84 -2.05
O -0.05 -2.26 -1.35
C -0.20 -0.60 1.07
C 0.77 -1.24 -3.39
H 0.25 3.08 2.17
H -0.78 -0.97 3.09
C 0.12 2.05 1.86
H -0.75 2.42 4.27
C 0.51 0.05 -1.28
H -1.49 -1.22 -4.12
SMILES: Nc1ccc(/C=C(\O)CS)cc1